## Electron affinities of radicals, computed (gas phase, 298.15 K, ±3 kJ/mol)

radical: anion; electron affinity (kJ/mol)
- CC(C)(C)COC(=O)c1cccc(C[NH])c1: CC(C)(C)COC(=O)c1cccc(C[NH-])c1; 125